# Reaction energies, calculated (gas phase, 298.15 K, ±0.03 eV)

reaction: type; ΔH (eV)
Cn1cnc(C(=O)O)n1 + CN -> CNC(=O)c1ncn(C)n1 + O: condensation of the acid with methylamine; -0.433
C=CN(Cl)C(=O)O + BrBr -> O=C(O)N(Cl)C(Br)CBr: addition of bromine to the C=C bond; -1.116
CC(=O)OC=CON=O + O -> CC(=O)OC=CO + O=NO: hydrolysis of the nitrite; 0.016
NCCOc1nnco1 + C -> CCOc1nnco1 + CN: exchange of groups with methane; 0.195